Vibrations, computed (isolated molecules, harmonic)

CC(=O)Nc1nc(B(O)O)nnc1F, C5H6BFN4O3:

Frequencies (harmonic, cm-1): 42, 54, 66, 83, 97, 120, 160, 209, 278, 289, 326, 359, 401, 460, 534, 541, 560, 571, 582, 601, 604, 667, 669, 726, 734, 788, 818, 939, 996, 1013, 1053, 1062, 1068, 1133, 1226, 1239, 1262, 1330, 1402, 1422, 1476, 1488, 1492, 1508, 1511, 1581, 1603, 1805, 3055, 3128, 3181, 3601, 3818, 3846
Zero-point energy: 85.2 kcal/mol
Entropy at 298.15 K (vibrations below 60 cm^-1 counted as 60): 481.3 J/(mol K)
Rotational constants (GHz): 1.413, 0.395, 0.322

C[C@H](Oc1ncc(C(=O)Nc2ncno2)c(C=O)n1)OC(F)(F)F, C11H8F3N5O5:

Frequencies (harmonic, cm-1): 13, 20, 27, 32, 40, 57, 67, 80, 96, 116, 127, 173, 203, 224, 240, 255, 265, 293, 309, 338, 347, 386, 401, 433, 455, 460, 495, 505, 566, 615, 622, 632, 637, 687, 696, 729, 744, 764, 783, 811, 820, 831, 866, 868, 902, 928, 930, 972, 994, 1016, 1018, 1026, 1033, 1110, 1128, 1162, 1172, 1194, 1208, 1208, 1259, 1280, 1284, 1293, 1320, 1354, 1383, 1393, 1403, 1406, 1426, 1443, 1485, 1496, 1499, 1542, 1560, 1578, 1626, 1672, 1755, 1770, 3033, 3064, 3125, 3156, 3159, 3214, 3272, 3360
Zero-point energy: 132.6 kcal/mol
Entropy at 298.15 K (vibrations below 60 cm^-1 counted as 60): 637.1 J/(mol K)
Rotational constants (GHz): 0.677, 0.083, 0.080

CC(C)(C)COC(=O)/C=C/C(F)(F)F, C9H13F3O2:

Frequencies (harmonic, cm-1): 21, 36, 52, 59, 110, 119, 152, 202, 206, 238, 258, 267, 273, 284, 336, 356, 401, 411, 412, 465, 524, 562, 590, 648, 736, 739, 793, 884, 895, 938, 946, 958, 958, 966, 984, 1002, 1039, 1067, 1084, 1164, 1188, 1236, 1242, 1261, 1301, 1310, 1327, 1338, 1350, 1403, 1404, 1411, 1438, 1487, 1493, 1495, 1502, 1514, 1517, 1529, 1734, 1785, 3028, 3031, 3034, 3051, 3101, 3103, 3106, 3109, 3112, 3120, 3124, 3207, 3222
Zero-point energy: 134.0 kcal/mol
Entropy at 298.15 K (vibrations below 60 cm^-1 counted as 60): 519.6 J/(mol K)
Rotational constants (GHz): 1.758, 0.222, 0.214

CC(C)(C)COC(=O)/C=C\C(F)(F)F, C9H13F3O2:

Frequencies (harmonic, cm-1): 11, 48, 55, 66, 86, 125, 181, 198, 222, 252, 261, 268, 272, 323, 336, 368, 410, 417, 442, 495, 523, 540, 609, 621, 700, 764, 780, 822, 862, 937, 939, 956, 959, 960, 966, 1002, 1042, 1067, 1084, 1161, 1196, 1227, 1242, 1260, 1286, 1312, 1327, 1351, 1402, 1406, 1408, 1432, 1444, 1487, 1492, 1496, 1502, 1514, 1517, 1530, 1705, 1782, 3027, 3030, 3035, 3052, 3101, 3101, 3104, 3108, 3112, 3124, 3140, 3197, 3213
Zero-point energy: 134.1 kcal/mol
Entropy at 298.15 K (vibrations below 60 cm^-1 counted as 60): 513.5 J/(mol K)
Rotational constants (GHz): 1.006, 0.462, 0.367